Calculated proton affinities (gas phase, 298.15 K, ±0.6 kcal/mol)

c1ccc2c(OC3CCC4NCCCCCC43)cccc2c1:

ion formed: atom; proton affinity (kcal/mol)
c1ccc2c(OC3CCC4[NH2+]CCCCCC43)cccc2c1: N; 237.5

c1ccc2c(Oc3cccc4ccccc34)cccc2c1:

c1ccc2c([OH+]c3cccc4ccccc34)cccc2c1: O; 190.0

c1ccc2c(Oc3ccncn3)cccc2c1:

c1ccc2c(Oc3cc[nH+]cn3)cccc2c1: N; 222.2
c1ccc2c(Oc3ccnc[nH+]3)cccc2c1: N; 219.2
c1ccc2c([OH+]c3ccncn3)cccc2c1: O; 183.5

c1ccc2c(SCc3cccc4ncccc34)nccc2c1:

c1ccc2c(SCc3cccc4[nH+]cccc34)nccc2c1: N; 233.0
c1ccc2c(SCc3cccc4ncccc34)[nH+]ccc2c1: N; 231.1
c1ccc2c([SH+]Cc3cccc4ncccc34)nccc2c1: S; 205.6

c1ccc2c(c1)CCCC1CCOCC21:

c1ccc2c(c1)CCCC1CC[OH+]CC21: O; 202.4

c1ccc2c(c1)CCN2:

c1ccc2c(c1)CC[NH2+]2: N; 219.9

c1ccc2c(c1)CCO2:

c1ccc2c(c1)CC[OH+]2: O; 189.1